# Bond lengths and angles, computed (isolated molecules, atoms numbered as in the SMILES, hydrogens last)

## CN(C)[C@H]1CO[C@@H](C(=O)N=[N+]=[N-])C1

bond: length (Å)
C1-N2: 1.454
N2-C3: 1.454
N2-C4: 1.452
C4-C5: 1.526
C5-O6: 1.420
O6-C7: 1.406
C7-C8: 1.516
C8=O9: 1.201
C8-N10: 1.429
N10=N11: 1.250
N11=N12: 1.123
C7-C13: 1.547
C13-C4: 1.535

angle: value (degrees)
C1-N2-C3: 109.5
C1-N2-C4: 110.6
C3-N2-C4: 110.5
N2-C4-C5: 113.4
N2-C4-C13: 112.6
C5-C4-C13: 101.8
C4-C5-O6: 104.1
C5-O6-C7: 107.3
O6-C7-C8: 110.9
O6-C7-C13: 107.1
C8-C7-C13: 110.1
C7-C8-O9: 125.9
C7-C8-N10: 109.8
O9-C8-N10: 124.3

## C=C[C@H](CN)C[C@H](C=C)CO

bond: length (Å)
C1=C2: 1.333
C2-C3: 1.502
C3-C4: 1.523
C4-N5: 1.470
C3-C6: 1.548
C6-C7: 1.536
C7-C8: 1.501
C8=C9: 1.334
C7-C10: 1.525
C10-O11: 1.411

angle: value (degrees)
C1-C2-C3: 126.7
C2-C3-C4: 113.2
C2-C3-C6: 110.3
C4-C3-C6: 111.2
C3-C4-N5: 110.0
C3-C6-C7: 115.0
C6-C7-C8: 110.5
C6-C7-C10: 112.2
C8-C7-C10: 113.5
C7-C8-C9: 126.8
C7-C10-O11: 112.3

## CCO[C@H]1CCCSC[C@H]1C(C)C

bond: length (Å)
C1-C2: 1.510
C2-O3: 1.413
O3-C4: 1.422
C4-C5: 1.536
C5-C6: 1.530
C6-C7: 1.523
C7-S8: 1.815
S8-C9: 1.809
C9-C10: 1.533
C10-C11: 1.544
C11-C12: 1.526
C11-C13: 1.528
C10-C4: 1.526

angle: value (degrees)
C1-C2-O3: 108.0
C2-O3-C4: 114.0
O3-C4-C5: 111.9
O3-C4-C10: 106.6
C5-C4-C10: 115.2
C4-C5-C6: 114.4
C5-C6-C7: 115.1
C6-C7-S8: 115.4
C7-S8-C9: 103.3
S8-C9-C10: 114.6
C9-C10-C11: 110.2
C9-C10-C4: 112.0
C11-C10-C4: 112.4
C10-C11-C12: 113.2

## CCO[C@H]1CCCSC[C@@H]1C(C)C

bond: length (Å)
C1-C2: 1.510
C2-O3: 1.412
O3-C4: 1.427
C4-C5: 1.532
C5-C6: 1.529
C6-C7: 1.520
C7-S8: 1.805
S8-C9: 1.812
C9-C10: 1.527
C10-C11: 1.541
C11-C12: 1.527
C11-C13: 1.528
C10-C4: 1.539

angle: value (degrees)
C1-C2-O3: 108.0
C2-O3-C4: 114.1
O3-C4-C5: 109.3
O3-C4-C10: 105.3
C5-C4-C10: 117.0
C4-C5-C6: 115.6
C5-C6-C7: 115.9
C6-C7-S8: 115.2
C7-S8-C9: 98.9
S8-C9-C10: 115.3
C9-C10-C11: 111.3
C9-C10-C4: 113.5
C11-C10-C4: 111.7
C10-C11-C12: 113.1

## CN(c1nnsn1)[C@H]1NCC[C@H]2C[C@](C)(CN)CS[C@@H]21

bond: length (Å)
C1-N2: 1.453
N2-C3: 1.359
C3:N4: 1.385
N4:N5: 1.289
N5:S6: 1.653
S6:N7: 1.620
N2-C8: 1.453
C8-N9: 1.456
N9-C10: 1.462
C10-C11: 1.517
C11-C12: 1.527
C12-C13: 1.524
C13-C14: 1.532
C14-C15: 1.528
C14-C16: 1.533
C16-N17: 1.462
C14-C18: 1.531
C18-S19: 1.807
S19-C20: 1.813
N7:C3: 1.324
C20-C8: 1.530
C20-C12: 1.528

angle: value (degrees)
C1-N2-C3: 117.3
C1-N2-C8: 118.3
C3-N2-C8: 119.9
N2-C3-N4: 120.5
N2-C3-N7: 122.6
N4-C3-N7: 116.8
C3-N4-N5: 111.1
N4-N5-S6: 109.5
N5-S6-N7: 96.8
S6-N7-C3: 105.8
N2-C8-N9: 108.3
N2-C8-C20: 112.9
N9-C8-C20: 108.5
C8-N9-C10: 111.8